Distorted molecules, computed positions (Å), relaxed positions (Å), forces (eV/Å, ±0.009) and work on the way back, half of force times distance (eV). Atoms in the order of the SMILES, hydrogens last

**COc1ccc(/C=C/[C@H](O)B(O)O)cc1**

atom  x (Å)   y (Å)   z (Å)   x0 (Å)  y0 (Å)  z0 (Å)  Fx (eV/Å)  Fy (eV/Å)  Fz (eV/Å)  work (eV)
C1    5.312   -0.670  0.903   5.312   -0.670  0.903   0.007      -0.019     -0.006     0.000
O2    4.432   -0.745  -0.202  4.432   -0.745  -0.202  -0.038     -0.002     -0.007     0.000
C3    3.116   -0.517  0.045   3.116   -0.517  0.045   0.044      0.003      0.024      0.000
C4    2.592   -0.194  1.292   2.592   -0.194  1.292   0.006      -0.002     0.001      0.000
C5    1.220   0.019   1.418   1.220   0.019   1.418   -0.015     0.011      0.017      0.000
C6    0.353   -0.083  0.334   0.353   -0.083  0.334   -0.010     0.027      -0.007     0.000
C7    -1.079  0.140   0.541   -1.079  0.140   0.541   -0.001     -0.011     0.018      0.000
C8    -2.061  -0.059  -0.347  -2.061  -0.059  -0.347  -0.186     -0.293     -0.032     0.000
C9    -3.500  0.225   -0.055  -3.500  0.225   -0.055  0.129      1.949      -0.520     0.000
O10   -4.391  -0.815  -0.325  -4.306  -0.958  -0.229  2.422      -5.913     3.284      0.683
B11   -4.116  1.309   -1.043  -4.116  1.309   -1.043  0.327      0.675      -0.030     0.000
O12   -5.086  0.954   -1.923  -5.086  0.954   -1.923  0.022      0.183      -0.052     0.000
O13   -3.650  2.583   -0.999  -3.650  2.583   -0.999  -0.032     0.113      -0.074     0.000
C14   0.909   -0.401  -0.915  0.909   -0.401  -0.915  -0.019     -0.003     -0.013     0.000
C15   2.264   -0.617  -1.059  2.264   -0.617  -1.059  0.015      -0.008     -0.011     0.000
H16   5.311   0.329   1.341   5.311   0.329   1.341   -0.001     0.023      0.006      0.000
H17   5.045   -1.400  1.668   5.045   -1.400  1.668   0.006      -0.004     0.005      0.000
H18   6.300   -0.894  0.516   6.300   -0.894  0.516   -0.006     0.001      -0.001     0.000
H19   3.225   -0.103  2.161   3.225   -0.103  2.161   -0.003     -0.006     -0.013     0.000
H20   0.818   0.271   2.392   0.818   0.271   2.392   0.006      -0.001     -0.006     0.000
H21   -1.353  0.508   1.525   -1.353  0.508   1.525   -0.008     -0.005     0.018      0.000
H22   -1.844  -0.445  -1.338  -1.844  -0.445  -1.338  0.018      -0.005     -0.022     0.000
H23   -3.583  0.586   0.976   -3.583  0.586   0.976   -0.026     -0.075     0.081      0.000
H24   -3.885  -1.677  0.248   -3.885  -1.677  0.248   -2.649     3.289      -2.631     0.000
H25   -5.308  0.026   -1.794  -5.308  0.026   -1.794  0.007      0.038      -0.022     0.000
H26   -4.088  3.146   -1.640  -4.088  3.146   -1.640  -0.008     0.026      -0.009     0.000
H27   0.274   -0.471  -1.787  0.274   -0.471  -1.787  -0.002     0.003      0.000      0.000
H28   2.693   -0.859  -2.021  2.693   -0.859  -2.021  -0.002     0.003      0.000      0.000

Sum of the work: 0.683 eV. Energy above the relaxed shape: 0.810 eV

**ClCC=C=CC1CCC1**

atom  x (Å)   y (Å)   z (Å)   x0 (Å)  y0 (Å)  z0 (Å)  Fx (eV/Å)  Fy (eV/Å)  Fz (eV/Å)  work (eV)
Cl1   -1.603  -4.404  0.009   -1.597  -4.345  0.112   0.041      1.146      0.443      0.057
C2    -1.397  -3.106  1.296   -1.436  -3.121  1.418   -1.205     -1.429     3.602      0.254
C3    -2.118  -1.724  1.081   -1.952  -1.795  0.971   4.282      2.137      -1.425     0.358
C4    -1.213  -0.578  0.984   -1.182  -0.739  0.877   -4.291     -5.955     -1.376     0.486
C5    -0.257  0.246   0.649   -0.396  0.302   0.766   -3.745     1.206      6.240      0.659
C6    0.274   0.668   -0.540  0.333   0.673   -0.483  3.902      5.811      2.017      0.187
C7    0.180   2.286   -1.056  0.166   2.113   -1.031  1.638      -6.946     -3.161     0.550
C8    1.723   1.989   -1.327  1.657   2.085   -1.427  -2.068     7.408      -7.777     0.813
C9    1.823   0.967   -0.413  1.854   0.951   -0.398  -3.940     2.375      6.283      -0.033
H10   -1.885  -3.593  2.245   -2.003  -3.513  2.257   0.030      0.650      -1.878     0.013
H11   -0.362  -3.261  1.742   -0.383  -3.069  1.675   -0.736     1.414      -1.586     0.197
H12   -3.206  -1.764  0.751   -3.004  -1.727  0.723   1.695      0.433      0.808      0.168
H13   -0.330  0.944   1.526   -0.263  0.952   1.626   1.408      0.020      -0.502     0.022
H14   0.155   -0.068  -1.149  0.126   -0.055  -1.268  -1.008     -3.683     -5.028     0.290
H15   -0.479  2.159   -1.905  -0.579  2.274   -1.806  -0.114     1.258      -0.069     0.075
H16   0.017   2.955   -0.351  -0.011  2.812   -0.214  -1.244     2.829      3.244      0.037
H17   2.260   3.036   -1.399  2.236   2.996   -1.298  -0.153     -2.423     0.512      0.076
H18   1.581   1.678   -2.578  1.788   1.721   -2.445  1.186      0.254      3.571      0.366
H19   2.426   0.289   -0.620  2.530   0.135   -0.641  5.209      -6.500     -1.911     0.791
H20   2.118   1.252   0.693   2.114   1.351   0.582   -0.886     -0.009     -2.012     0.113

Sum of the work: 5.479 eV. Energy above the relaxed shape: 5.454 eV

**FC(F)c1cc(C(F)(F)F)[nH]n1**

atom  x (Å)   y (Å)   z (Å)   x0 (Å)  y0 (Å)  z0 (Å)  Fx (eV/Å)  Fy (eV/Å)  Fz (eV/Å)  work (eV)
F1    2.394   -1.797  -1.243  2.394   -1.865  -1.239  1.198      -0.248     1.083      0.011
C2    1.109   -1.763  -1.600  1.086   -1.792  -1.600  -1.053     -2.947     2.538      0.055
F3    1.091   -1.237  -2.732  1.061   -1.246  -2.844  0.028      2.376      -6.122     0.332
C4    0.306   -0.912  -0.749  0.336   -0.933  -0.646  -1.609     1.020      3.790      0.160
C5    0.586   0.435   -0.378  0.565   0.414   -0.306  -1.828     -1.045     0.721      0.056
C6    -0.438  0.680   0.497   -0.423  0.690   0.604   -1.327     2.532      4.057      0.220
C7    -0.661  1.966   1.450   -0.723  1.928   1.373   -2.706     -4.439     -6.431     0.416
F8    -0.245  1.717   2.595   -0.327  1.832   2.647   0.460      0.069      4.060      0.091
F9    -2.040  2.175   1.350   -2.040  2.172   1.396   1.192      0.231      1.369      0.031
F10   -0.085  2.956   0.913   -0.112  2.978   0.837   1.367      2.913      -0.502     0.033
N11   -1.236  -0.425  0.841   -1.153  -0.439  0.759   7.896      1.218      -6.870     0.601
N12   -0.723  -1.383  -0.034  -0.706  -1.443  -0.001  -0.897     -1.752     0.210      0.048
H13   0.707   -2.783  -1.690  0.677   -2.798  -1.648  0.224      0.069      0.528      0.007
H14   1.421   1.055   -0.567  1.328   1.077   -0.668  0.324      0.494      -0.432     0.012
H15   -1.996  -0.571  1.366   -1.963  -0.575  1.336   -3.269     -0.491     2.003      -0.083

Sum of the work: 1.989 eV. Energy above the relaxed shape: 1.974 eV